Calculated tautomeric equilibria (isolated molecules, 298.15 K, ±0.4 to 0.9 kcal/mol)

tautomer A,tautomer B,ΔH (A to B) (kcal/mol),ΔG (A to B) (kcal/mol)
COC(=O)c1cc2[nH]nnc2nc1Cl,COC(=O)c1cc2nn[nH]c2nc1Cl,-3.3,-3.1
COC(=O)c1cc2nnnc-2[nH]c1Cl,COC(=O)c1cc2nn[nH]c2nc1Cl,-16.4,-16.4
COC(=O)c1cc2n[nH]nc2nc1Cl,COC(=O)c1cc2nn[nH]c2nc1Cl,-2.2,-2.2
COC(=O)C1C=C2N=NN=C2N=C1Cl,COC(=O)c1cc2nn[nH]c2nc1Cl,-39.2,-38.5
COC(=O)C1C=CN=C1,COC(=O)c1cc[nH]c1,-22.7,-22.4
COC(O)=C1C=CN=C1,COC(=O)c1cc[nH]c1,-35.2,-35.0
COC(=O)C1=CCC(C(=O)C2=NCC(Cl)(OC(C)Br)C2)=CC1,COC(=O)c1ccc(C(=O)C2CC(Cl)(OC(C)Br)CN2)cc1,-22.3,-21.4
COC(=O)c1ccc(C(O)=C2CC(Cl)(OC(C)Br)CN2)cc1,COC(=O)c1ccc(C(=O)C2CC(Cl)(OC(C)Br)CN2)cc1,-7.1,-6.9
COC(O)=C1C=CC(C(=O)C2=NCC(Cl)(OC(C)Br)C2)=CC1,COC(=O)c1ccc(C(=O)C2CC(Cl)(OC(C)Br)CN2)cc1,-47.2,-46.2
COC(=O)C1=CCC(=C(O)C2=NCC(Cl)(OC(C)Br)C2)C=C1,COC(=O)c1ccc(C(=O)C2CC(Cl)(OC(C)Br)CN2)cc1,-23.3,-22.9
COC(O)=C1C=CC(C=C2C=C(C)N=C2OC=C(C)O)=CC1,COC(=O)c1ccc(Cc2cc(C)[nH]c2OCC(C)=O)cc1,-63.6,-63.3
C=C(O)COC1=NC(C)=CC1=CC1=CCC(C(=O)OC)C=C1,COC(=O)c1ccc(Cc2cc(C)[nH]c2OCC(C)=O)cc1,-42.6,-43.6
COC(=O)C1=CC=C(C=C2C=C(C)N=C2OCC(C)=O)CC1,COC(=O)c1ccc(Cc2cc(C)[nH]c2OCC(C)=O)cc1,-28.0,-28.0
C=C(O)COc1[nH]c(C)cc1Cc1ccc(C(=O)OC)cc1,COC(=O)c1ccc(Cc2cc(C)[nH]c2OCC(C)=O)cc1,-12.1,-12.8